# Effects of one substituent, computed (isolated molecules, 298.15 K, from a machine-learned potential, ±0.6 kcal/mol)

## Bond dissociation enthalpy

substituent,molecule,product,bond dissociation enthalpy (kcal/mol)
dimethylamino,CN(C)c1cccc(NC(=O)C[N+](=O)[O-])c1,CN(C)c1c[c]cc(NC(=O)C[N+](=O)[O-])c1 + [H],112.7
H,O=C(C[N+](=O)[O-])Nc1ccccc1,O=C(C[N+](=O)[O-])Nc1c[c]ccc1 + [H],112.8
ethyl,CCc1cccc(NC(=O)C[N+](=O)[O-])c1,CCc1c[c]cc(NC(=O)C[N+](=O)[O-])c1 + [H],112.9
bromo,O=C(C[N+](=O)[O-])Nc1cccc(Br)c1,O=C(C[N+](=O)[O-])Nc1c[c]cc(Br)c1 + [H],112.9
methylthio,CSc1cccc(NC(=O)C[N+](=O)[O-])c1,CSc1c[c]cc(NC(=O)C[N+](=O)[O-])c1 + [H],113.0
methoxy,COc1cccc(NC(=O)C[N+](=O)[O-])c1,COc1c[c]cc(NC(=O)C[N+](=O)[O-])c1 + [H],113.1
acetyl,CC(=O)c1cccc(NC(=O)C[N+](=O)[O-])c1,CC(=O)c1c[c]cc(NC(=O)C[N+](=O)[O-])c1 + [H],113.1
vinyl,C=Cc1cccc(NC(=O)C[N+](=O)[O-])c1,C=Cc1c[c]cc(NC(=O)C[N+](=O)[O-])c1 + [H],113.1
carboxy,O=C(C[N+](=O)[O-])Nc1cccc(C(=O)O)c1,O=C(C[N+](=O)[O-])Nc1c[c]cc(C(=O)O)c1 + [H],113.2
formyl,O=Cc1cccc(NC(=O)C[N+](=O)[O-])c1,O=Cc1c[c]cc(NC(=O)C[N+](=O)[O-])c1 + [H],113.2
methylsulfonyl,CS(=O)(=O)c1cccc(NC(=O)C[N+](=O)[O-])c1,CS(=O)(=O)c1c[c]cc(NC(=O)C[N+](=O)[O-])c1 + [H],113.3
nitro,O=C(C[N+](=O)[O-])Nc1cccc([N+](=O)[O-])c1,O=C(C[N+](=O)[O-])Nc1c[c]cc([N+](=O)[O-])c1 + [H],113.6

## Proton affinity

substituent,molecule,product,proton affinity (kcal/mol)
cyano,CC(=O)NN1CCC(C#N)CC1=O,CC(=O)NN1CCC(C#N)CC1=[OH+],212.4
trifluoromethyl,CC(=O)NN1CCC(C(F)(F)F)CC1=O,CC(=O)NN1CCC(C(F)(F)F)CC1=[OH+],213.5
fluoro,CC(=O)NN1CCC(F)CC1=O,CC(=O)NN1CCC(F)CC1=[OH+],215.6
chloro,CC(=O)NN1CCC(Cl)CC1=O,CC(=O)NN1CCC(Cl)CC1=[OH+],215.8
bromo,CC(=O)NN1CCC(Br)CC1=O,CC(=O)NN1CCC(Br)CC1=[OH+],216.0
mercapto,CC(=O)NN1CCC(S)CC1=O,CC(=O)NN1CCC(S)CC1=[OH+],217.2
hydroxy,CC(=O)NN1CCC(O)CC1=O,CC(=O)NN1CCC(O)CC1=[OH+],217.5
methyl,CC(=O)NN1CCC(C)CC1=O,CC(=O)NN1CCC(C)CC1=[OH+],218.4
methoxy,COC1CCN(NC(C)=O)C(=O)C1,COC1CCN(NC(C)=O)C(=[OH+])C1,220.1
carbamoyl,CC(=O)NN1CCC(C(N)=O)CC1=O,CC(=O)NN1CCC(C(N)=O)CC1=[OH+],221.0
amino,CC(=O)NN1CCC(N)CC1=O,CC(=O)NN1CCC(N)CC1=[OH+],221.1
dimethylamino,CC(=O)NN1CCC(N(C)C)CC1=O,CC(=O)NN1CCC(N(C)C)CC1=[OH+],222.1